Bond dissociation enthalpy by substituent, calculated (isolated molecules, 298.15 K, machine-learned potential, ±0.5 kcal/mol)

| substituent | molecule | product | bond dissociation enthalpy (kcal/mol) |
| --- | --- | --- | --- |
| carbamoyl | CCCCCCCC(N)=O | CCC[CH]CCCC(N)=O + [H] | 98.2 |
| vinyl | C=CCCCCCCC | C=CCCC[CH]CCC + [H] | 98.3 |
| dimethylamino | CCCCCCCN(C)C | CCC[CH]CCCN(C)C + [H] | 98.3 |
| tert-butyl | CCCCCCCC(C)(C)C | CCC[CH]CCCC(C)(C)C + [H] | 98.3 |
| cyano | CCCCCCCC#N | CCC[CH]CCCC#N + [H] | 98.3 |
| methylthio | CCCCCCCSC | CCC[CH]CCCSC + [H] | 98.4 |
| cyclopropyl | CCCCCCCC1CC1 | CCC[CH]CCCC1CC1 + [H] | 98.4 |
| acetamido | CCCCCCCNC(C)=O | CCC[CH]CCCNC(C)=O + [H] | 98.5 |
| trifluoromethyl | CCCCCCCC(F)(F)F | CCC[CH]CCCC(F)(F)F + [H] | 98.5 |
| ethyl | CCCCCCCCC | CCC[CH]CCCCC + [H] | 98.6 |
| methoxy | CCCCCCCOC | CCC[CH]CCCOC + [H] | 98.6 |
| acetyl | CCCCCCCC(C)=O | CCC[CH]CCCC(C)=O + [H] | 98.6 |
| methyl | CCCCCCCC | CCC[CH]CCCC + [H] | 98.6 |
| fluoro | CCCCCCCF | CCC[CH]CCCF + [H] | 98.6 |
| aminomethyl | CCCCCCCCN | CCC[CH]CCCCN + [H] | 98.7 |
| ethynyl | C#CCCCCCCC | C#CCCC[CH]CCC + [H] | 98.7 |
| chloro | CCCCCCCCl | CCC[CH]CCCCl + [H] | 98.7 |
| carboxy | CCCCCCCC(=O)O | CCC[CH]CCCC(=O)O + [H] | 98.8 |
| benzyl | CCCCCCCCc1ccccc1 | CCC[CH]CCCCc1ccccc1 + [H] | 98.8 |
| hydroxy | CCCCCCCO | CCC[CH]CCCO + [H] | 98.8 |
| mercapto | CCCCCCCS | CCC[CH]CCCS + [H] | 98.8 |
| hydroxymethyl | CCCCCCCCO | CCC[CH]CCCCO + [H] | 98.8 |
| phenyl | CCCCCCCc1ccccc1 | CCC[CH]CCCc1ccccc1 + [H] | 98.8 |
| H | CCCCCCC | CCC[CH]CCC + [H] | 98.9 |
| isopropyl | CCCCCCCC(C)C | CCC[CH]CCCC(C)C + [H] | 98.9 |
| nitro | CCCCCCC[N+](=O)[O-] | CCC[CH]CCC[N+](=O)[O-] + [H] | 98.9 |
| amino | CCCCCCCN | CCC[CH]CCCN + [H] | 98.9 |
| formyl | CCCCCCCC=O | CCC[CH]CCCC=O + [H] | 99.0 |
| bromo | CCCCCCCBr | CCC[CH]CCCBr + [H] | 99.0 |
| methoxycarbonyl | CCCCCCCC(=O)OC | CCC[CH]CCCC(=O)OC + [H] | 99.0 |
| acetoxy | CCCCCCCOC(C)=O | CCC[CH]CCCOC(C)=O + [H] | 99.0 |
| methylsulfonyl | CCCCCCCS(C)(=O)=O | CCC[CH]CCCS(C)(=O)=O + [H] | 99.1 |

| substituent | molecule | product | bond dissociation enthalpy (kcal/mol) |
| --- | --- | --- | --- |
| phenyl | C=CN1CCN(c2ccccc2)CC1 | C=CN1C[CH]N(c2ccccc2)CC1 + [H] | 89.5 |
| hydroxymethyl | C=CN1CCN(CO)CC1 | C=CN1C[CH]N(CO)CC1 + [H] | 90.2 |
| isopropyl | C=CN1CCN(C(C)C)CC1 | C=CN1C[CH]N(C(C)C)CC1 + [H] | 92.0 |
| tert-butyl | C=CN1CCN(C(C)(C)C)CC1 | C=CN1C[CH]N(C(C)(C)C)CC1 + [H] | 92.5 |
| vinyl | C=CN1CCN(C=C)CC1 | C=CN1[CH]CN(C=C)CC1 + [H] | 92.5 |
| aminomethyl | C=CN1CCN(CN)CC1 | C=CN1C[CH]N(CN)CC1 + [H] | 92.9 |
| H | C=CN1CCNCC1 | C=CN1C[CH]NCC1 + [H] | 93.0 |
| carbamoyl | C=CN1CCN(C(N)=O)CC1 | C=CN1C[CH]N(C(N)=O)CC1 + [H] | 93.0 |
| ethyl | C=CN1CCN(CC)CC1 | C=CN1C[CH]N(CC)CC1 + [H] | 93.1 |
| dimethylamino | C=CN1CCN(N(C)C)CC1 | C=CN1C[CH]N(N(C)C)CC1 + [H] | 93.2 |
| methyl | C=CN1CCN(C)CC1 | C=CN1C[CH]N(C)CC1 + [H] | 93.2 |
| benzyl | C=CN1CCN(Cc2ccccc2)CC1 | C=CN1C[CH]N(Cc2ccccc2)CC1 + [H] | 93.8 |
| methylthio | C=CN1CCN(SC)CC1 | C=CN1C[CH]N(SC)CC1 + [H] | 93.8 |
| cyclopropyl | C=CN1CCN(C2CC2)CC1 | C=CN1C[CH]N(C2CC2)CC1 + [H] | 93.9 |
| amino | C=CN1CCN(N)CC1 | C=CN1C[CH]N(N)CC1 + [H] | 94.1 |
| formyl | C=CN1CCN(C=O)CC1 | C=CN1C[CH]N(C=O)CC1 + [H] | 94.2 |
| acetyl | C=CN1CCN(C(C)=O)CC1 | C=CN1C[CH]N(C(C)=O)CC1 + [H] | 94.3 |
| carboxy | C=CN1CCN(C(=O)O)CC1 | C=CN1C[CH]N(C(=O)O)CC1 + [H] | 94.4 |
| ethynyl | C#CN1CCN(C=C)CC1 | C#CN1[CH]CN(C=C)CC1 + [H] | 94.8 |
| acetamido | C=CN1CCN(NC(C)=O)CC1 | C=CN1C[CH]N(NC(C)=O)CC1 + [H] | 94.9 |
| methoxycarbonyl | C=CN1CCN(C(=O)OC)CC1 | C=CN1C[CH]N(C(=O)OC)CC1 + [H] | 94.9 |
| nitro | C=CN1CCN([N+](=O)[O-])CC1 | C=CN1C[CH]N([N+](=O)[O-])CC1 + [H] | 95.3 |
| cyano | C=CN1CCN(C#N)CC1 | C=CN1C[CH]N(C#N)CC1 + [H] | 95.8 |
| methylsulfonyl | C=CN1CCN(S(C)(=O)=O)CC1 | C=CN1C[CH]N(S(C)(=O)=O)CC1 + [H] | 95.8 |
| trifluoromethyl | C=CN1CCN(C(F)(F)F)CC1 | C=CN1C[CH]N(C(F)(F)F)CC1 + [H] | 96.3 |
| hydroxy | C=CN1CCN(O)CC1 | C=CN1C[CH]N(O)CC1 + [H] | 96.4 |
| methoxy | C=CN1CCN(OC)CC1 | C=CN1C[CH]N(OC)CC1 + [H] | 96.5 |
| acetoxy | C=CN1CCN(OC(C)=O)CC1 | C=CN1C[CH]N(OC(C)=O)CC1 + [H] | 96.7 |
| mercapto | C=CN1CCN(S)CC1 | C=CN1C[CH]N(S)CC1 + [H] | 96.9 |
| fluoro | C=CN1CCN(F)CC1 | C=CN1C[CH]N(F)CC1 + [H] | 97.3 |

| substituent | molecule | product | bond dissociation enthalpy (kcal/mol) |
| --- | --- | --- | --- |
| bromo | CC(=O)OCC(C)(C)Br | [CH2]C(C)(Br)COC(C)=O + [H] | 100.3 |
| mercapto | CC(=O)OCC(C)(C)S | [CH2]C(C)(S)COC(C)=O + [H] | 100.9 |
| methylsulfonyl | CC(=O)OCC(C)(C)S(C)(=O)=O | [CH2]C(C)(COC(C)=O)S(C)(=O)=O + [H] | 101.3 |
| methylthio | CSC(C)(C)COC(C)=O | [CH2]C(C)(COC(C)=O)SC + [H] | 101.3 |
| acetyl | CC(=O)OCC(C)(C)C(C)=O | [CH2]C(C)(COC(C)=O)C(C)=O + [H] | 101.5 |
| formyl | CC(=O)OCC(C)(C)C=O | [CH2]C(C)(C=O)COC(C)=O + [H] | 101.7 |
| H | CC(=O)OCC(C)C | [CH2]C(C)COC(C)=O + [H] | 101.9 |
| tert-butyl | CC(=O)OCC(C)(C)C(C)(C)C | [CH2]C(C)(COC(C)=O)C(C)(C)C + [H] | 102.0 |
| chloro | CC(=O)OCC(C)(C)Cl | [CH2]C(C)(Cl)COC(C)=O + [H] | 102.1 |
| ethyl | CCC(C)(C)COC(C)=O | [CH2]C(C)(CC)COC(C)=O + [H] | 102.2 |
| isopropyl | CC(=O)OCC(C)(C)C(C)C | [CH2]C(C)(COC(C)=O)C(C)C + [H] | 102.2 |
| phenyl | CC(=O)OCC(C)(C)c1ccccc1 | [CH2]C(C)(COC(C)=O)c1ccccc1 + [H] | 102.2 |
| hydroxymethyl | CC(=O)OCC(C)(C)CO | [CH2]C(C)(CO)COC(C)=O + [H] | 102.2 |
| cyclopropyl | CC(=O)OCC(C)(C)C1CC1 | [CH2]C(C)(COC(C)=O)C1CC1 + [H] | 102.3 |
| acetoxy | CC(=O)OCC(C)(C)OC(C)=O | [CH2]C(C)(COC(C)=O)OC(C)=O + [H] | 102.3 |
| carbamoyl | CC(=O)OCC(C)(C)C(N)=O | [CH2]C(C)(COC(C)=O)C(N)=O + [H] | 102.3 |
| aminomethyl | CC(=O)OCC(C)(C)CN | [CH2]C(C)(CN)COC(C)=O + [H] | 102.4 |
| methoxycarbonyl | COC(=O)C(C)(C)COC(C)=O | [CH2]C(C)(COC(C)=O)C(=O)OC + [H] | 102.4 |
| dimethylamino | CC(=O)OCC(C)(C)N(C)C | [CH2]C(C)(COC(C)=O)N(C)C + [H] | 102.5 |
| amino | CC(=O)OCC(C)(C)N | [CH2]C(C)(N)COC(C)=O + [H] | 102.5 |
| carboxy | CC(=O)OCC(C)(C)C(=O)O | [CH2]C(C)(COC(C)=O)C(=O)O + [H] | 102.6 |
| methoxy | COC(C)(C)COC(C)=O | [CH2]C(C)(COC(C)=O)OC + [H] | 102.6 |
| methyl | CC(=O)OCC(C)(C)C | [CH2]C(C)(C)COC(C)=O + [H] | 102.7 |
| vinyl | C=CC(C)(C)COC(C)=O | [CH2]C(C)(C=C)COC(C)=O + [H] | 102.9 |
| benzyl | CC(=O)OCC(C)(C)Cc1ccccc1 | [CH2]C(C)(COC(C)=O)Cc1ccccc1 + [H] | 102.9 |
| nitro | CC(=O)OCC(C)(C)[N+](=O)[O-] | [CH2]C(C)(COC(C)=O)[N+](=O)[O-] + [H] | 103.0 |
| hydroxy | CC(=O)OCC(C)(C)O | [CH2]C(C)(O)COC(C)=O + [H] | 103.1 |
| acetamido | CC(=O)NC(C)(C)COC(C)=O | [CH2]C(C)(COC(C)=O)NC(C)=O + [H] | 103.3 |
| trifluoromethyl | CC(=O)OCC(C)(C)C(F)(F)F | [CH2]C(C)(COC(C)=O)C(F)(F)F + [H] | 103.4 |
| ethynyl | C#CC(C)(C)COC(C)=O | C#CC([CH2])(C)COC(C)=O + [H] | 103.4 |
| fluoro | CC(=O)OCC(C)(C)F | [CH2]C(C)(F)COC(C)=O + [H] | 103.5 |
| cyano | CC(=O)OCC(C)(C)C#N | [CH2]C(C)(C#N)COC(C)=O + [H] | 103.7 |